# Reaction thermochemistry, calculated (isolated molecules, 298.15 K, ±0.4 to 0.8 kcal/mol)

reaction: heat of reaction (kcal/mol), ΔG (kcal/mol)
ethane (CC) + CCn1ccc(F)n1 = CC(C)n1ccc(F)n1 + methane (C): -5.8, -4.6
COOc1nccc(Cl)c1C(N)=O + hydrogen chloride (Cl) = COOc1ncccc1C(N)=O + chlorine (ClCl): 23.3, 22.9
OC=Cc1ccc(Cl)o1 + hydrogen chloride (Cl) = OC=Cc1ccco1 + chlorine (ClCl): 26.3, 25.9
CC(=O)C1CC=CC1 + water (O) = CC(=O)C1CCC(O)C1: -11.6, 0.7
CC(C)C1C(=O)OCC1C1(Cl)CC1 + hydrogen chloride (Cl) = CC(C)C1C(=O)OCC1C1CC1 + chlorine (ClCl): 29.8, 28.7
NCc1cccc(CNc2ccccc2)c1 = NCc1cccc(C=Nc2ccccc2)c1 + hydrogen ([H][H]): 18.7, 9.7
CCSCO + fluoroform (FC(F)F) = OCSCC(F)(F)F + methane (C): -7.4, -5.3
BC + carbon dioxide (O=C=O) = BCC(=O)O: 7.4, 17.3
Cc1snc(N)c1NNC#N + formic acid (O=CO) = N#CNNc1c(N)nsc1C(=O)O + methane (C): -11.3, -8.9
CN=C1C=CCC(C(F)(F)F)C1 + water (O) = O=C1C=CCC(C(F)(F)F)C1 + methylamine (CN): 1.9, 0.6
ClC1NCCC1C#Cc1ccccn1 + hydrogen chloride (Cl) = C(#CC1CCNC1)c1ccccn1 + chlorine (ClCl): 35.2, 34.5
propionic acid (CCC(=O)O) + COC(=O)c1cccc(N)c1 = CCC(=O)Nc1cccc(C(=O)OC)c1 + water (O): -1.5, 0.2